## Conformers (computed, gas phase, atoms numbered as in the SMILES, hydrogens last, from a machine-learned potential, ±0.4 kJ/mol)

### CSc1nnnn1[C@H](C[C@H]1[C@@H]2CCC[C@H](C(C)=O)[C@H]21)C(F)(F)F

conformer	shape	ΔE (kJ/mol)
1	C1-S2-C3-N4 -13°; N6-N7-C8-C9 56°; N7-C8-C9-C10 74°; C8-C9-C10-C11 -150°; C14-C15-C16-C17 78°	0.0
2	C1-S2-C3-N4 1°; N6-N7-C8-C9 -113°; N7-C8-C9-C10 62°; C8-C9-C10-C11 -165°; C14-C15-C16-C17 -87°	16.1
3	C1-S2-C3-N4 -7°; N6-N7-C8-C9 42°; N7-C8-C9-C10 83°; C8-C9-C10-C11 -158°; C14-C15-C16-C17 172°	17.2
4	C1-S2-C3-N4 -5°; N6-N7-C8-C9 45°; N7-C8-C9-C10 173°; C8-C9-C10-C11 -141°; C14-C15-C16-C17 177°	24.2
5	C1-S2-C3-N4 -4°; N6-N7-C8-C9 42°; N7-C8-C9-C10 56°; C8-C9-C10-C11 72°; C14-C15-C16-C17 -70°	25.7

### CSc1nnnn1[C@H](C[C@H]1[C@@H]2CCC[C@@H](C(C)=O)[C@@H]21)C(F)(F)F

conformer	shape	ΔE (kJ/mol)
1	C1-S2-C3-N4 11°; N6-N7-C8-C9 -112°; N7-C8-C9-C10 53°; C8-C9-C10-C11 -164°; C14-C15-C16-C17 -82°	0.0
2	C1-S2-C3-N4 1°; N6-N7-C8-C9 -118°; N7-C8-C9-C10 60°; C8-C9-C10-C11 -162°; C14-C15-C16-C17 178°	16.8
3	C1-S2-C3-N4 -13°; N6-N7-C8-C9 45°; N7-C8-C9-C10 67°; C8-C9-C10-C11 -155°; C14-C15-C16-C17 51°	16.9
4	C1-S2-C3-N4 -6°; N6-N7-C8-C9 51°; N7-C8-C9-C10 -71°; C8-C9-C10-C11 -160°; C14-C15-C16-C17 -59°	25.8
5	C1-S2-C3-N4 -10°; N6-N7-C8-C9 41°; N7-C8-C9-C10 171°; C8-C9-C10-C11 -141°; C14-C15-C16-C17 -81°	27.8

### Nc1ccc(/C=C\C(=O)CC2CC2)cc1

conformer	shape	ΔE (kJ/mol)
1	H16-N1-C2-C3 -26°; C4-C5-C6-C7 -150°; C6-C7-C8-O9 -126°; C7-C8-C10-C11 -168°; C8-C10-C11-C12 95°	0.0
2	H16-N1-C2-C3 158°; C4-C5-C6-C7 -34°; C6-C7-C8-O9 136°; C7-C8-C10-C11 -94°; C8-C10-C11-C12 82°	2.2
3	H16-N1-C2-C3 157°; C4-C5-C6-C7 138°; C6-C7-C8-O9 144°; C7-C8-C10-C11 -49°; C8-C10-C11-C12 -74°	4.5

### CC(=O)O[SiH2]COC(F)(F)F

conformer	shape	ΔE (kJ/mol)
1	C1-C2-O4-Si5 178°; C2-O4-Si5-C6 -62°; O4-Si5-C6-O7 -56°; Si5-C6-O7-C8 180°; C6-O7-C8-F9 60°	0.0
2	C1-C2-O4-Si5 176°; C2-O4-Si5-C6 59°; O4-Si5-C6-O7 156°; Si5-C6-O7-C8 176°; C6-O7-C8-F9 -60°	0.8
3	C1-C2-O4-Si5 177°; C2-O4-Si5-C6 -179°; O4-Si5-C6-O7 64°; Si5-C6-O7-C8 178°; C6-O7-C8-F9 179°	2.5
4	C1-C2-O4-Si5 -180°; C2-O4-Si5-C6 -180°; O4-Si5-C6-O7 -180°; Si5-C6-O7-C8 180°; C6-O7-C8-F9 -60°	2.6
5	C1-C2-O4-Si5 -176°; C2-O4-Si5-C6 63°; O4-Si5-C6-O7 63°; Si5-C6-O7-C8 -121°; C6-O7-C8-F9 -60°	2.7

### C[Si](C)(C)C[C@H](N)C#N

conformer	shape	ΔE (kJ/mol)
1	C1-Si2-C5-C6 -39°; Si2-C5-C6-N7 -57°; C5-C6-N7-H22 -62°	0.0
2	C1-Si2-C5-C6 -85°; Si2-C5-C6-N7 -176°; C5-C6-N7-H22 -178°	1.2
3	C1-Si2-C5-C6 -71°; Si2-C5-C6-N7 59°; C5-C6-N7-H22 -65°	7.7
4	C1-Si2-C5-C6 -85°; Si2-C5-C6-N7 176°; C5-C6-N7-H22 57°	7.8
5	C1-Si2-C5-C6 154°; Si2-C5-C6-N7 -179°; C5-C6-N7-H22 -58°	8.5

### CN(C)C(=O)CCC(=O)[Si](C)(C)C

conformer	shape	ΔE (kJ/mol)
1	C1-N2-C4-O5 5°; N2-C4-C6-C7 -179°; C4-C6-C7-C8 -63°; C6-C7-C8-O9 -53°; C7-C8-Si10-C11 -4°	0.0
2	C1-N2-C4-O5 -3°; N2-C4-C6-C7 178°; C4-C6-C7-C8 63°; C6-C7-C8-O9 52°; C7-C8-Si10-C11 -115°	0.0
3	C1-N2-C4-O5 -168°; N2-C4-C6-C7 -141°; C4-C6-C7-C8 65°; C6-C7-C8-O9 7°; C7-C8-Si10-C11 180°	6.9
4	C1-N2-C4-O5 -6°; N2-C4-C6-C7 180°; C4-C6-C7-C8 180°; C6-C7-C8-O9 -2°; C7-C8-Si10-C11 172°	10.1